Geometry (calculated, isolated molecules, Å, at the energy minimum)

21
C7H12O2
C -1.217 1.476 -0.306
O -0.258 -1.842 0.268
H 0.623 2.287 0.453
H 1.327 -0.935 2.137
C -0.380 -2.029 -2.333
C 0.332 -1.000 -0.362
C 1.280 0.071 1.732
H -1.007 1.694 -1.353
H -1.794 0.551 -0.259
H -0.001 -3.002 -2.031
O 0.372 -0.984 -1.708
C 0.056 1.357 0.501
H 2.161 0.635 2.032
H -1.843 2.276 0.090
H -1.429 -1.957 -2.056
H 1.902 0.427 -0.423
C 1.053 0.182 0.211
H -0.868 0.191 2.097
H -0.254 -1.882 -3.399
C -0.023 0.865 1.962
H -0.031 1.620 2.745

Structure: COC(=O)[C@@H]1CC[C@@H]1C

24
C8H12O4
C 0.273 -0.469 2.016
H -0.392 -0.529 2.873
H 0.323 -3.250 -3.690
O -1.525 -0.899 -1.555
O 0.324 -2.073 -2.055
H 1.294 -2.339 1.240
H -1.263 -3.133 -2.876
H -0.675 -1.777 -3.850
H -1.330 0.279 0.713
H -0.767 4.501 1.842
C 0.393 -0.764 -0.112
C 0.415 -1.714 1.115
O -0.504 2.576 1.309
H -0.069 4.284 0.213
O 1.218 2.039 -0.028
H 0.944 4.028 1.642
H 1.245 -0.096 2.333
H 1.402 -0.480 -0.408
C 0.249 1.712 0.611
C -0.377 -2.589 -3.192
C -0.063 3.937 1.242
H -0.481 -2.333 1.147
C -0.389 -1.218 -1.304
C -0.244 0.308 0.775

Structure: COC(=O)[C@@H]1CC[C@H]1C(=O)OC

24
C8H12O4
O 0.408 -2.341 0.777
C 1.549 -0.346 0.030
H -1.940 -2.175 -0.454
C 0.557 -1.477 -0.046
H 1.648 1.503 2.519
H 2.429 -1.277 1.864
O -0.168 -1.386 -1.174
C 1.292 0.675 1.912
C 0.875 1.002 0.466
H 3.308 0.136 1.223
C -0.587 1.154 0.167
O -1.471 0.591 0.763
H 0.483 0.158 2.424
C -2.169 2.086 -1.269
H 1.430 1.836 0.045
H -1.704 -2.158 -2.226
H -2.544 1.117 -1.590
C 2.331 -0.323 1.356
H 2.102 -0.301 -0.905
O -0.798 1.974 -0.874
C -1.235 -2.337 -1.265
H -0.846 -3.350 -1.210
H -2.178 2.792 -2.091
H -2.774 2.447 -0.442

Structure: COC(=O)[C@H]1CC[C@H]1C(=O)OC

23
C8H12O3
O -0.331 -0.388 -2.411
C -0.776 -1.327 2.505
C 0.688 1.824 -0.526
H -0.758 -1.895 1.575
C 0.378 0.520 1.168
O 0.513 -1.685 -0.784
H 1.236 -0.152 1.195
H 0.084 -1.658 3.091
H -1.237 0.826 -0.290
C -0.178 0.564 -0.278
H -0.492 -1.132 -4.277
C -0.142 -1.485 -3.314
C 0.777 1.997 1.006
H 1.649 1.553 -0.961
H 1.731 2.303 1.426
H -0.015 2.637 1.388
H -1.687 -1.515 3.065
H -0.720 -2.345 -2.986
O -1.287 0.985 2.800
H 0.239 2.621 -1.111
H 0.908 -1.758 -3.361
C -0.625 0.144 2.229
C 0.046 -0.633 -1.148

Structure: COC(=O)[C@@H]1CC[C@H]1C(C)=O

28
C10H16O2
C -2.246 -1.098 -0.591
H -2.428 -0.170 -1.128
C -0.741 -1.414 -0.571
H 1.813 -0.977 -3.654
C 2.224 -0.872 -2.653
C 1.056 2.234 1.633
H 0.832 3.162 1.110
O 1.327 -1.421 -1.685
H -1.105 2.145 2.323
H -2.743 -0.049 1.354
H -2.451 -1.794 1.482
H -0.794 1.273 0.013
O -0.209 0.047 -2.408
C -0.236 1.530 2.101
H 2.399 0.182 -2.452
H 1.891 0.284 1.075
H -2.907 -1.871 -0.973
C -2.188 -0.888 0.939
H 1.829 2.421 2.375
C 0.112 -0.843 -1.661
H 1.656 1.316 -0.353
H -0.536 -2.478 -0.468
C 1.277 1.073 0.638
H -0.050 -1.244 1.563
H -0.042 0.868 2.947
C -0.654 -0.712 0.826
H 3.143 -1.438 -2.554
C -0.227 0.733 0.775

Structure: COC(=O)[C@@H]1CC[C@@H]1C1CCC1